Calculated geometry (isolated molecules, Å, at the energy minimum)

28
C13H13FO
H 0.338 -1.778 -2.142
H -1.321 -0.896 -3.662
H 3.607 -0.028 4.387
H 4.860 0.364 2.278
C -0.979 0.703 -0.112
C 3.151 0.097 1.028
C -2.183 0.614 -2.296
H -3.830 -0.344 -3.330
H -3.793 -0.636 -1.572
C 3.100 -0.072 3.434
H 3.680 0.264 0.101
C -0.329 -0.987 -1.826
C -1.884 1.203 -0.953
H -2.456 2.076 -0.669
C 1.783 -0.178 0.973
C -0.147 -0.504 -0.423
H -0.805 1.182 0.842
C -1.240 -0.491 -2.661
F -4.500 1.149 -2.167
C 1.073 -0.397 2.151
H -0.390 -1.324 0.262
C -3.614 0.098 -2.357
H 0.013 -0.599 2.141
C 3.801 0.149 2.249
H 1.183 -0.514 4.283
H -2.111 1.403 -3.052
O 1.250 -0.211 -0.281
C 1.742 -0.344 3.374

Structure: FC[C@H]1C=C[C@H](Oc2ccccc2)C=C1

18
C7H9FS
H 0.970 -1.728 -1.337
F 3.129 -0.657 -0.173
C 0.327 -1.097 -0.738
C -0.114 0.175 1.359
S -2.230 1.631 -1.441
C -1.817 0.138 -0.456
H -1.978 1.127 1.504
H -0.980 2.108 -1.478
H 1.991 0.997 -0.263
H 0.186 0.498 2.349
C 2.154 0.148 0.400
H 1.141 -1.528 1.177
H 2.537 0.499 1.358
C 0.869 -0.648 0.584
C -1.316 0.524 0.897
C -0.873 -0.747 -1.202
H -2.793 -0.347 -0.367
H -1.203 -1.091 -2.174

Structure: FC[C@H]1C=C[C@@H](S)C=C1

30
C14H12F4
C -0.948 -0.040 2.756
H -2.001 1.658 3.472
C -1.771 1.858 1.371
C 0.358 -1.815 -2.671
H 0.994 0.620 0.263
H 0.184 -2.500 -3.487
C 1.820 -0.305 -1.487
F 2.553 -0.543 -4.589
F 3.882 -1.272 -3.063
H -0.605 -0.437 3.705
H -2.382 -1.004 0.050
C -1.070 -0.856 1.711
H 0.323 1.960 4.100
H -1.601 -2.057 -1.836
C -1.511 -0.410 0.346
H -2.269 1.428 -0.615
C 1.588 -1.184 -2.541
F 2.580 -2.638 -4.104
C -0.033 2.251 3.111
C 2.652 -1.413 -3.570
H -0.266 3.316 3.106
C -1.894 1.042 0.325
F 1.009 2.048 2.218
C -0.643 -1.563 -1.738
H -0.824 -1.906 1.819
C -1.247 1.428 2.707
H 2.781 0.179 -1.389
C -0.424 -0.687 -0.679
H -2.051 2.900 1.269
C 0.817 -0.060 -0.561

Structure: FC[C@H]1C=C[C@@H](c2ccc(C(F)(F)F)cc2)C=C1

30
C14H12F4
F -5.395 0.757 -1.797
C 3.091 0.205 0.856
F 4.813 0.768 2.402
C 0.754 0.350 1.724
H 3.311 -1.383 -0.667
H 5.008 -0.769 1.125
H -0.116 -1.579 1.550
C -3.072 0.486 -1.535
C 0.253 -0.791 0.884
C -0.762 0.671 -0.903
C -0.925 -0.351 0.033
H -1.697 1.886 -2.404
H -2.314 -1.737 0.897
H 1.052 -2.187 -0.631
C -1.827 1.090 -1.685
H 0.206 1.141 -1.011
F -4.118 2.182 -2.789
H 2.287 1.638 2.329
H -4.219 -0.996 -0.493
C -2.175 -0.946 0.171
C -4.215 0.903 -2.410
H 0.024 0.827 2.367
F -4.271 0.170 -3.534
C 1.339 -1.370 0.020
C 2.592 -0.918 -0.002
C 4.232 -0.297 1.728
H 3.866 -1.004 2.473
H 3.521 0.983 0.214
C 2.006 0.805 1.698
C -3.250 -0.533 -0.609

Structure: FC[C@H]1C=C[C@H](c2ccc(C(F)(F)F)cc2)C=C1

24
C11H11FO
C -2.117 1.955 -1.079
C -0.285 -1.102 -0.675
C -1.267 -0.061 -1.110
C -2.858 1.254 -1.969
H -0.541 -1.997 -1.251
H 1.706 0.762 3.097
H 3.043 -0.118 -0.420
H -2.625 -0.907 -2.577
O -1.142 1.172 -0.543
C -0.444 -1.407 0.790
H 1.343 -0.565 -2.069
H -1.391 -1.835 1.093
H 2.621 -1.148 1.820
H -2.148 2.970 -0.729
C 1.905 0.828 2.027
C 2.059 -0.439 -0.105
C 1.824 -0.544 1.372
C 0.497 -1.160 1.698
F 3.183 1.350 1.871
C -2.301 -0.066 -1.989
C 1.120 -0.687 -1.017
H 1.200 1.515 1.561
H 0.307 -1.396 2.739
H -3.690 1.627 -2.538

Structure: FC[C@H]1C=C[C@@H](c2ccco2)C=C1

24
C11H11FO
H -0.210 -1.995 -0.066
H 4.107 0.863 -0.460
C -2.579 0.334 0.330
C -0.104 -0.284 -1.317
H 0.959 0.953 -2.625
H 3.379 -0.508 -1.336
H -4.613 0.598 1.273
C -0.287 -0.906 0.037
C 3.330 0.567 -1.165
H 2.451 0.684 1.479
C 0.760 -0.450 1.019
F 3.594 1.203 -2.370
C 1.745 0.392 0.711
H -0.837 -0.547 -2.069
H -2.474 1.148 -0.365
O -2.120 -1.502 1.511
C 0.886 0.553 -1.622
H 0.668 -0.829 2.029
C -1.659 -0.634 0.565
C 1.953 0.970 -0.657
C -3.358 -1.067 1.877
H -3.861 -1.655 2.621
C -3.692 0.049 1.188
H 1.963 2.063 -0.586

Structure: FC[C@H]1C=C[C@H](c2ccco2)C=C1